**Reaction energies (calculated, isolated molecules, 298.15 K, ±0.03 eV)**

reaction: type; ΔH (eV); ΔG (eV)
Oc1cnno1 + chlorine, ClCl ⇌ Oc1onnc1Cl + hydrogen chloride, Cl: chlorination of the aromatic ring; -1.003; -0.977
Oc1cnns1 + chlorine, ClCl ⇌ Oc1snnc1Cl + hydrogen chloride, Cl: chlorination of the aromatic ring; -1.208; -1.183
Oc1cnns1 + nitric acid, O[N+](=O)[O-] ⇌ O=[N+]([O-])c1nnsc1O + water, O: nitration of the aromatic ring with nitric acid; -1.298; -1.213
Oc1cnon1 + nitric acid, O[N+](=O)[O-] ⇌ O=[N+]([O-])c1nonc1O + water, O: nitration of the aromatic ring with nitric acid; -0.822; -0.755
Oc1cnon1 + chlorine, ClCl ⇌ Oc1nonc1Cl + hydrogen chloride, Cl: chlorination of the aromatic ring; -1.028; -1.010
Oc1conn1 + chlorine, ClCl ⇌ Oc1nnoc1Cl + hydrogen chloride, Cl: chlorination of the aromatic ring; -1.014; -1.000
Oc1conn1 + nitric acid, O[N+](=O)[O-] ⇌ O=[N+]([O-])c1onnc1O + water, O: nitration of the aromatic ring with nitric acid; -0.895; -0.822
Oc1csnn1 + chlorine, ClCl ⇌ Oc1nnsc1Cl + hydrogen chloride, Cl: chlorination of the aromatic ring; -0.964; -0.950
Oc1csnn1 + nitric acid, O[N+](=O)[O-] ⇌ O=[N+]([O-])c1snnc1O + water, O: nitration of the aromatic ring with nitric acid; -0.965; -0.891
Oc1nccnn1 + nitric acid, O[N+](=O)[O-] ⇌ O=[N+]([O-])c1cnnc(O)n1 + water, O: nitration of the aromatic ring with nitric acid; -1.018; -0.966
Oc1nccnn1 + nitric acid, O[N+](=O)[O-] ⇌ O=[N+]([O-])c1cnc(O)nn1 + water, O: nitration of the aromatic ring with nitric acid; -1.009; -0.959